**Proton affinities (calculated, gas phase, 298.15 K, machine-learned potential, ±2 kJ/mol)**

N#Cc1csc(O)n1:

ion formed          atom  proton affinity (kJ/mol)
N#Cc1csc(O)[nH+]1   N     837.3
[NH+]#Cc1csc(O)n1   N     798.2
N#Cc1csc([OH2+])n1  O     640.2

O=C(O)c1ccc2ccc([N+](=O)[O-])nc2c1:

ion formed                              atom  proton affinity (kJ/mol)
O=C(O)c1ccc2ccc([N+](=O)[O-])[nH+]c2c1  N     884.6
O=[N+]([O-])c1ccc2ccc(C(O)=[OH+])cc2n1  O     800.7

COC(=O)C1CCCC1Br:

ion formed            atom  proton affinity (kJ/mol)
COC(=[OH+])C1CCCC1Br  O     855.9
C[OH+]C(=O)C1CCCC1Br  O     775.4

C#CN1CCC(O)CC1=O:

ion formed             atom  proton affinity (kJ/mol)
C#CN1CCC(O)CC1=[OH+]   O     900.8
C#CN1CCC([OH2+])CC1=O  O     769.0

phosphonobenzene, O=P(O)(O)c1ccccc1:

ion formed              atom  proton affinity (kJ/mol)
OP(O)(=[OH+])c1ccccc1   O     876.9
O=P(O)([OH2+])c1ccccc1  O     746.8

OCc1cc(O)no1:

ion formed         atom  proton affinity (kJ/mol)
OCc1cc(O)[nH+]o1   N     865.4
Oc1cc(C[OH2+])on1  O     755.1
OCc1cc([OH2+])no1  O     691.4